Conformers, computed (isolated molecules, atoms numbered as in the SMILES, hydrogens last, machine-learned potential, ±0.4 kJ/mol)

CNc1cnc2cnc(OC)c(OC)c2c1:

conformer: shape | ΔE (kJ/mol)
1: C1-N2-C3-C4 -169°; N8-C9-O10-C11 1°; C9-C12-O13-C14 -70° | 0.0
2: C1-N2-C3-C4 169°; N8-C9-O10-C11 1°; C9-C12-O13-C14 -71° | 0.2
3: C1-N2-C3-C4 -20°; N8-C9-O10-C11 2°; C9-C12-O13-C14 -71° | 8.6
4: C1-N2-C3-C4 -21°; N8-C9-O10-C11 -1°; C9-C12-O13-C14 69° | 8.9

N=C(Cc1ccccc1)CC(F)(F)F:

1: N1-C2-C3-C4 -3°; C2-C3-C4-C5 95°; N1-C2-C10-C11 -120°; C2-C10-C11-F12 49° | 0.0
2: N1-C2-C3-C4 -119°; C2-C3-C4-C5 64°; N1-C2-C10-C11 -112°; C2-C10-C11-F12 173° | 1.4
3: N1-C2-C3-C4 117°; C2-C3-C4-C5 -67°; N1-C2-C10-C11 105°; C2-C10-C11-F12 -176° | 2.6

CC(=O)OCN(C)C(=O)CCO:

1: C1-C2-O4-C5 176°; C2-O4-C5-N6 -87°; O4-C5-N6-C7 -60°; C5-N6-C8-O9 -173°; N6-C8-C10-C11 179°; hydrogen bond O12-H···O9 2.09 Å | 0.0
2: C1-C2-O4-C5 178°; C2-O4-C5-N6 -84°; O4-C5-N6-C7 94°; C5-N6-C8-O9 172°; N6-C8-C10-C11 -179°; hydrogen bond O12-H···O9 2.10 Å | 0.2
3: C1-C2-O4-C5 179°; C2-O4-C5-N6 177°; O4-C5-N6-C7 -79°; C5-N6-C8-O9 -170°; N6-C8-C10-C11 -178°; hydrogen bond O12-H···O9 2.09 Å | 2.9
4: C1-C2-O4-C5 178°; C2-O4-C5-N6 178°; O4-C5-N6-C7 -73°; C5-N6-C8-O9 7°; N6-C8-C10-C11 -176°; hydrogen bond O12-H···O9 2.10 Å | 6.6

C=C[C@H](OC/C=C/C#CC)C(C)(C)C:

1: C1-C2-C3-O4 -121°; C2-C3-O4-C5 72°; C3-O4-C5-C6 70°; O4-C5-C6-C7 -124°; C2-C3-C11-C12 -177° | 0.0
2: C1-C2-C3-O4 -122°; C2-C3-O4-C5 73°; C3-O4-C5-C6 -178°; O4-C5-C6-C7 1°; C2-C3-C11-C12 -178° | 1.6
3: C1-C2-C3-O4 14°; C2-C3-O4-C5 82°; C3-O4-C5-C6 74°; O4-C5-C6-C7 -122°; C2-C3-C11-C12 67° | 2.2
4: C1-C2-C3-O4 14°; C2-C3-O4-C5 81°; C3-O4-C5-C6 -174°; O4-C5-C6-C7 2°; C2-C3-C11-C12 -174° | 2.3
5: C1-C2-C3-O4 -121°; C2-C3-O4-C5 74°; C3-O4-C5-C6 -175°; O4-C5-C6-C7 -123°; C2-C3-C11-C12 -177° | 3.8

O=[N+]([O-])c1ccc(C/C(Br)=N/O)cc1:

1: O1-N2-C4-C5 1°; C6-C7-C8-C9 73°; C7-C8-C9-Br10 67°; C9-N11-O12-H19 179° | 0.0
2: O1-N2-C4-C5 179°; C6-C7-C8-C9 -68°; C7-C8-C9-Br10 -66°; C9-N11-O12-H19 0° | 5.6